Computed geometry and vibrations (gas phase, Å, at the energy minimum):

**CS[C@@H]1C[N@]1C(F)F, C4H7F2NS**

15
CS[C@@H]1C[N@]1C(F)F C4H7F2NS
C 0.8768 1.1092 -1.8804
S -0.2686 -0.2546 -1.5904
F -1.3796 0.5533 2.5849
C 0.4486 -0.9146 -0.1101
H 1.4905 -1.1889 -0.2045
C -0.8305 0.6123 1.3535
H -0.0348 -2.5819 1.2898
H 0.8413 1.8222 -1.0618
N 0.1272 -0.4308 1.2431
F -0.1877 1.7975 1.2450
H -1.6331 0.5949 0.6154
H 1.8881 0.7314 -2.0105
C -0.4200 -1.7089 0.7866
H -1.4756 -1.7342 0.5393
H 0.5574 1.5929 -2.7998

Harmonic vibrations (cm^-1): 69, 96, 149, 160, 171, 270, 343, 420, 442, 584, 624, 690, 739, 869, 921, 967, 987, 1029, 1052, 1120, 1135, 1140, 1158, 1186, 1322, 1344, 1363, 1392, 1414, 1478, 1494, 1511, 3054, 3087, 3118, 3147, 3160, 3163, 3228
Zero-point energy: 296.6 kJ/mol
Entropy at 298.15 K (vibrations below 60 cm^-1 counted as 60): 385.3 J/(mol K)
Rotational constants (GHz): 2.749, 1.250, 0.977

**O=[N+]([O-])[C@@H]1[C@@H](Cc2nccnn2)C[C@@H]2C[C@@H]3CCCCC[C@H]3[C@@H]21, C17H24N4O2**

47
O=[N+]([O-])[C@@H]1[C@@H](Cc2nccnn2)C[C@@H]2C[C@@H]3CCCCC[C@H]3[C@@H]21 C17H24N4O2
H 0.2728 0.7967 -3.3481
C -0.3767 -0.9800 -2.3492
N 2.7228 1.8815 2.8507
C 0.9346 -2.1479 -0.6800
H 1.0729 3.8021 4.8740
O -1.6471 -0.1286 2.4502
C 2.1228 0.7289 3.1520
C -0.3259 -1.5253 -0.0064
C 0.7843 1.6591 4.6962
H 3.0419 -1.7013 -0.2453
N 1.1671 0.5555 4.0791
H 2.2504 -2.7195 0.9537
H -1.1027 -2.2691 0.1729
H -0.1576 -0.5209 -4.4199
H -2.8158 1.7945 -0.5811
H 1.7216 0.2464 0.4849
C -0.4616 -0.0002 -3.5082
H -1.8071 1.1694 -4.6800
C -2.1920 1.6520 -2.6229
H 2.4413 -1.3540 2.9794
H -0.3646 0.4892 -0.7902
H -1.2751 2.1588 -2.3109
H 0.7988 -3.2178 -0.8332
O -0.3173 1.2949 1.5048
H -0.9836 -1.8626 -2.5926
H -2.8399 -1.0935 -1.4744
C -0.8639 -0.4660 -0.9886
H 1.4738 -2.0769 -2.8084
C 2.5252 -0.4673 2.3492
H -2.6035 -0.1194 -3.8080
C 1.3701 2.8845 4.3881
H 0.0052 1.5737 5.4425
C -2.3785 -0.2831 -0.9015
H -2.7130 -0.4181 0.1288
H 1.6837 -0.5563 -1.9446
N 2.3388 2.9848 3.4868
C -2.8968 1.0701 -1.3940
H 0.0921 -1.7338 2.1247
H 3.5636 -0.3480 2.0431
C 1.0427 -1.4395 -2.0363
C 2.1008 -1.8742 0.2770
C 0.1990 -0.9866 1.3402
H -3.9630 0.9673 -1.6068
C -1.8289 0.6488 -3.7212
H -2.8339 2.4309 -3.0377
N -0.6451 0.1571 1.8128
C 1.6673 -0.6562 1.0981

Harmonic vibrations (cm^-1): 22, 31, 44, 59, 71, 86, 103, 130, 154, 159, 181, 209, 231, 239, 275, 296, 335, 346, 373, 379, 386, 408, 436, 459, 483, 490, 511, 571, 580, 620, 636, 668, 695, 734, 753, 771, 797, 820, 840, 849, 863, 868, 878, 892, 906, 911, 935, 966, 972, 986, 1002, 1006, 1022, 1025, 1032, 1046, 1056, 1066, 1079, 1082, 1097, 1103, 1104, 1123, 1134, 1146, 1161, 1171, 1173, 1191, 1213, 1221, 1231, 1246, 1259, 1270, 1278, 1286, 1301, 1304, 1308, 1317, 1320, 1328, 1336, 1346, 1352, 1362, 1368, 1371, 1378, 1382, 1396, 1400, 1405, 1406, 1411, 1414, 1414, 1454, 1482, 1487, 1492, 1494, 1499, 1501, 1508, 1513, 1573, 1599, 1601, 2979, 3005, 3010, 3015, 3020, 3023, 3027, 3031, 3032, 3053, 3055, 3061, 3063, 3064, 3068, 3074, 3076, 3082, 3091, 3095, 3106, 3118, 3182, 3210
Zero-point energy: 1062.3 kJ/mol
Entropy at 298.15 K (vibrations below 60 cm^-1 counted as 60): 600.2 J/(mol K)
Rotational constants (GHz): 0.477, 0.178, 0.157